Enthalpies of homolysis of C=Cc1cccc(N)c1N (calculated, isolated molecules, 298.15 K, machine-learned potential, ±0.5 kcal/mol)

bond	radicals formed	enthalpy of homolysis (kcal/mol)
N-H	C=Cc1cccc(N)c1[NH] + hydrogen atom, [H]	84.5
N-H	C=Cc1cccc([NH])c1N + hydrogen atom, [H]	84.5
C-H	C=[C]c1cccc(N)c1N + hydrogen atom, [H]	100.9
C-N	C=Cc1[c]c(N)ccc1 + amino radical, [NH2]	103.9
C-N	C=Cc1ccc[c]c1N + amino radical, [NH2]	104.5
C-H	[CH]=Cc1cccc(N)c1N + hydrogen atom, [H]	111.3
C-H	C=Cc1cc[c]c(N)c1N + hydrogen atom, [H]	113.1
C-H	C=Cc1[c]ccc(N)c1N + hydrogen atom, [H]	113.2
C-H	C=Cc1c[c]cc(N)c1N + hydrogen atom, [H]	113.3
C-C	vinyl radical, [CH]=C + Nc1[c]cccc1N	115.5